**Reaction enthalpies from bond strengths (computed, isolated molecules, 298.15 K, bond dissociation enthalpies in kJ/mol, ±2 kJ/mol)**

COOc1ccc(C=O)cc1 + ClCl (chlorine) -> Cl (hydrogen chloride) + COOc1ccc(C=O)cc1Cl
Broken: H-C in COOc1ccc(C=O)cc1 478.1, Cl-Cl in ClCl (chlorine) 242.0
Formed: H-Cl in Cl (hydrogen chloride) 431.1, C-Cl in COOc1ccc(C=O)cc1Cl 401.8
ΔH = 720.1 - 832.9 = -112.8 kJ/mol